## Conformers, calculated (isolated molecules, atoms numbered as in the SMILES, hydrogens last, machine-learned potential, ±0.4 kJ/mol)

### C#CC[C@@H]1CC[C@H](CCO)CC1

| conformer | shape | relative energy (kJ/mol) |
| --- | --- | --- |
| 1 | C2-C3-C4-C5 -176°; C6-C7-C8-C9 61°; C7-C8-C9-O10 56°; C8-C9-O10-H26 63°; C3 on C4 axial; C8 on C7 equatorial | 0.0 |
| 2 | C2-C3-C4-C5 -62°; C6-C7-C8-C9 63°; C7-C8-C9-O10 57°; C8-C9-O10-H26 63°; C3 on C4 axial; C8 on C7 equatorial | 0.2 |
| 3 | C2-C3-C4-C5 -173°; C6-C7-C8-C9 172°; C7-C8-C9-O10 78°; C8-C9-O10-H26 176°; C3 on C4 axial; C8 on C7 equatorial | 4.7 |
| 4 | C2-C3-C4-C5 -175°; C6-C7-C8-C9 171°; C7-C8-C9-O10 74°; C8-C9-O10-H26 61°; C3 on C4 axial; C8 on C7 equatorial | 4.8 |
| 5 | C2-C3-C4-C5 -61°; C6-C7-C8-C9 -63°; C7-C8-C9-O10 -177°; C8-C9-O10-H26 -59°; C3 on C4 axial; C8 on C7 equatorial | 5.7 |

### C#CC[C@@H]1CC[C@@H](CCO)CC1

| conformer | shape | relative energy (kJ/mol) |
| --- | --- | --- |
| 1 | C2-C3-C4-C5 -63°; C6-C7-C8-C9 -176°; C7-C8-C9-O10 56°; C8-C9-O10-H26 63°; C3 on C4 equatorial; C8 on C7 equatorial | 0.0 |
| 2 | C2-C3-C4-C5 -174°; C6-C7-C8-C9 -174°; C7-C8-C9-O10 58°; C8-C9-O10-H26 63°; C3 on C4 equatorial; C8 on C7 equatorial | 0.2 |
| 3 | C2-C3-C4-C5 -174°; C6-C7-C8-C9 -176°; C7-C8-C9-O10 61°; C8-C9-O10-H26 -65°; C3 on C4 equatorial; C8 on C7 equatorial | 0.7 |
| 4 | C2-C3-C4-C5 62°; C6-C7-C8-C9 -63°; C7-C8-C9-O10 -178°; C8-C9-O10-H26 59°; C3 on C4 equatorial; C8 on C7 equatorial | 2.2 |
| 5 | C2-C3-C4-C5 -175°; C6-C7-C8-C9 -64°; C7-C8-C9-O10 -173°; C8-C9-O10-H26 -60°; C3 on C4 equatorial; C8 on C7 equatorial | 2.2 |

### ON[C@H]1CC[C@]2(CC3Cc4ccccc4C3)CSCC[C@H]12

| conformer | shape | relative energy (kJ/mol) |
| --- | --- | --- |
| 1 | H22-O1-N2-C3 125°; O1-N2-C3-C4 59°; C5-C6-C7-C8 -55°; C6-C7-C8-C9 -74°; C5 on C6 equatorial; C7 on C6 axial; C3 on C21 axial | 0.0 |
| 2 | H22-O1-N2-C3 -127°; O1-N2-C3-C4 77°; C5-C6-C7-C8 -72°; C6-C7-C8-C9 -176° | 3.9 |
| 3 | H22-O1-N2-C3 -127°; O1-N2-C3-C4 -49°; C5-C6-C7-C8 -77°; C6-C7-C8-C9 69° | 7.5 |
| 4 | H22-O1-N2-C3 125°; O1-N2-C3-C4 -69°; C5-C6-C7-C8 50°; C6-C7-C8-C9 -163° | 9.0 |
| 5 | H22-O1-N2-C3 126°; O1-N2-C3-C4 59°; C5-C6-C7-C8 -71°; C6-C7-C8-C9 -84° | 9.1 |

### ON[C@H]1CC[C@]2(CC3Cc4ccccc4C3)CSCC[C@@H]12

| conformer | shape | relative energy (kJ/mol) |
| --- | --- | --- |
| 1 | H22-O1-N2-C3 125°; O1-N2-C3-C4 160°; C5-C6-C7-C8 -46°; C6-C7-C8-C9 176°; C5 on C6 equatorial; C7 on C6 axial; C3 on C21 equatorial | 0.0 |
| 2 | H22-O1-N2-C3 126°; O1-N2-C3-C4 57°; C5-C6-C7-C8 -53°; C6-C7-C8-C9 172°; C5 on C6 equatorial; C7 on C6 axial; C3 on C21 equatorial | 8.2 |
| 3 | H22-O1-N2-C3 -122°; O1-N2-C3-C4 -46°; C5-C6-C7-C8 -66°; C6-C7-C8-C9 -115°; C5 on C6 equatorial; C7 on C6 axial; C3 on C21 equatorial | 14.7 |
| 4 | H22-O1-N2-C3 -54°; O1-N2-C3-C4 64°; C5-C6-C7-C8 -85°; C6-C7-C8-C9 66°; C5 on C6 equatorial; C7 on C6 axial; C3 on C21 equatorial | 17.6 |
| 5 | H22-O1-N2-C3 -127°; O1-N2-C3-C4 72°; C5-C6-C7-C8 -41°; C6-C7-C8-C9 -56° | 27.4 |

### ON[C@H]1CC[C@@]2(CC3Cc4ccccc4C3)CSCC[C@H]12

| conformer | shape | relative energy (kJ/mol) |
| --- | --- | --- |
| 1 | H22-O1-N2-C3 -126°; O1-N2-C3-C4 80°; C5-C6-C7-C8 47°; C6-C7-C8-C9 65°; C5 on C6 equatorial; C7 on C6 axial; C3 on C21 equatorial | 0.0 |
| 2 | H22-O1-N2-C3 -125°; O1-N2-C3-C4 76°; C5-C6-C7-C8 83°; C6-C7-C8-C9 176°; C5 on C6 equatorial; C7 on C6 axial; C3 on C21 equatorial | 0.4 |
| 3 | H22-O1-N2-C3 129°; O1-N2-C3-C4 171°; C5-C6-C7-C8 48°; C6-C7-C8-C9 -175°; C5 on C6 equatorial; C7 on C6 axial; C3 on C21 equatorial | 0.7 |
| 4 | H22-O1-N2-C3 126°; O1-N2-C3-C4 60°; C5-C6-C7-C8 37°; C6-C7-C8-C9 59°; C5 on C6 equatorial; C7 on C6 axial; C3 on C21 equatorial | 6.6 |
| 5 | H22-O1-N2-C3 126°; O1-N2-C3-C4 -68°; C5-C6-C7-C8 66°; C6-C7-C8-C9 -62°; C5 on C6 equatorial; C7 on C6 axial; C3 on C21 equatorial | 14.9 |

### ON[C@H]1CC[C@@]2(CC3Cc4ccccc4C3)CSCC[C@@H]12

| conformer | shape | relative energy (kJ/mol) |
| --- | --- | --- |
| 1 | H22-O1-N2-C3 -127°; O1-N2-C3-C4 76°; C5-C6-C7-C8 69°; C6-C7-C8-C9 -152° | 0.0 |
| 2 | H22-O1-N2-C3 125°; O1-N2-C3-C4 58°; C5-C6-C7-C8 70°; C6-C7-C8-C9 -158° | 4.8 |
| 3 | H22-O1-N2-C3 125°; O1-N2-C3-C4 58°; C5-C6-C7-C8 77°; C6-C7-C8-C9 -69° | 4.9 |
| 4 | H22-O1-N2-C3 125°; O1-N2-C3-C4 58°; C5-C6-C7-C8 -50°; C6-C7-C8-C9 -160° | 6.1 |
| 5 | H22-O1-N2-C3 131°; O1-N2-C3-C4 164°; C5-C6-C7-C8 -63°; C6-C7-C8-C9 159° | 8.5 |